Calculated heats of reaction (gas phase, 298.15 K, ±3 kJ/mol)

reaction	type	heat of reaction (kJ/mol)	ΔG (kJ/mol)
O=C(O)CC=CC1CC1F + [H][H] (hydrogen) -> CC(C=CCC(=O)O)CF	opening of the three-membered ring with hydrogen	-157.2	-123.4
O=C(O)CC=CC1CC1F + Cl (hydrogen chloride) -> O=C(O)CC(Cl)CC1CC1F	addition of hydrogen chloride to the C=C bond	-64.9	-18.6
O=C(O)CC=CC1CC1F + [H][H] (hydrogen) -> O=C(O)CC=CCCCF	opening of the three-membered ring with hydrogen	-154.9	-121.5
O=C(O)CC=CC1CC1F + ClCl (chlorine) -> O=C(O)CC=CC1C(F)C1Cl + Cl (hydrogen chloride)	chlorination of a saturated carbon	-106.6	-104.7
O=CC1CC1C=CCCO + [H][H] (hydrogen) -> CC(C=O)CC=CCCO	opening of the three-membered ring with hydrogen	-144.8	-110.1
O=CC1CC1C=CCCO + Cl (hydrogen chloride) -> O=CC1CC1CC(Cl)CCO	addition of hydrogen chloride to the C=C bond	-60.9	-16.8
O=CC1CC1C=CCCO + O (water) -> OCCC=CC1CC1C(O)O	hydration of the carbonyl group	-14.4	30.4
O=CC1CC1C=CCCO + BrBr (bromine) -> O=CC1CC1C(Br)C(Br)CCO	addition of bromine to the C=C bond	-118.3	-70.0
O=CC=CC1CC1c1ccc(Cl)cc1 + [H][H] (hydrogen) -> O=CC=CCCCc1ccc(Cl)cc1	opening of the three-membered ring with hydrogen	-137.4	-104.4
O=CC=CC1CC1c1ccc(Cl)cc1 + ClCl (chlorine) -> O=CC=CC1C(Cl)C1c1ccc(Cl)cc1 + Cl (hydrogen chloride)	chlorination of a saturated carbon	-111.7	-109.5
O=CC=CC1CC1c1ccc(Cl)cc1 + CN (methylamine) -> CN=CC=CC1CC1c1ccc(Cl)cc1 + O (water)	imine formation with methylamine	-21.4	-15.6
O=CC=CC1CC1c1ccc(Cl)cc1 + [H][H] (hydrogen) -> OCC=CC1CC1c1ccc(Cl)cc1	hydrogenation of the C=O bond	-54.1	-17.8
O=[N+]([O-])C1CC1C=CCc1ccccc1 + Cl (hydrogen chloride) -> O=[N+]([O-])C1CC1CC(Cl)Cc1ccccc1	addition of hydrogen chloride to the C=C bond	-66.5	-19.6
O=[N+]([O-])C1CC1C=CCc1ccccc1 + [H][H] (hydrogen) -> CC(C=CCc1ccccc1)C[N+](=O)[O-]	opening of the three-membered ring with hydrogen	-147.5	-115.1
O=[N+]([O-])C1CC1C=CCc1ccccc1 + C (methane) -> CC=CC1CC1[N+](=O)[O-] + Cc1ccccc1 (toluene)	exchange of groups with methane	11.8	-2.8
O=[N+]([O-])C1CC1C=CCc1ccccc1 + ClCl (chlorine) -> O=[N+]([O-])C1CC1C=CCc1ccc(Cl)cc1 + Cl (hydrogen chloride)	chlorination of the aromatic ring	-120.4	-117.5
O=[N+]([O-])c1ccc(C2CC2C=CS)cc1 + Cl (hydrogen chloride) -> O=[N+]([O-])c1ccc(C2CC2C(Cl)CS)cc1	addition of hydrogen chloride to the C=C bond	-55.3	-10.6
O=[N+]([O-])c1ccc(C2CC2C=CS)cc1 + ClCl (chlorine) -> O=[N+]([O-])c1ccc(C2C(Cl)C2C=CS)cc1 + Cl (hydrogen chloride)	chlorination of a saturated carbon	-110.4	-109.8
O=[N+]([O-])c1ccc(C2CC2C=CS)cc1 + ClCl (chlorine) -> O=[N+]([O-])c1ccc(C2CC2C=CS)cc1Cl + Cl (hydrogen chloride)	chlorination of the aromatic ring	-92.8	-90.3
O=[N+]([O-])c1ccc(C2CC2C=CS)cc1 + BrBr (bromine) -> O=[N+]([O-])c1ccc(C2CC2C(Br)C(S)Br)cc1	addition of bromine to the C=C bond	-101.7	-52.1
OB(O)C=CC1CC1C(F)F + [H][H] (hydrogen) -> CC(CC=CB(O)O)C(F)F	opening of the three-membered ring with hydrogen	-146.4	-112.6
OB(O)C=CC1CC1C(F)F + [H][H] (hydrogen) -> OB(O)CCC1CC1C(F)F	hydrogenation of the C=C bond	-107.9	-67.9
OB(O)C=CC1CC1C(F)F + Cl (hydrogen chloride) -> OB(O)C(Cl)CC1CC1C(F)F	addition of hydrogen chloride to the C=C bond	-52.6	-6.1
OB(O)C=CC1CC1C(F)F + Cl (hydrogen chloride) -> OB(O)CC(Cl)C1CC1C(F)F	addition of hydrogen chloride to the C=C bond	-58.7	-12.2